Relaxed molecules: calculated positions (Å); atoms in the order of the SMILES, hydrogens last

28
C12H13ClOS
C 3.54 -0.04 -0.13
C 2.34 0.01 -0.71
C 1.16 -0.77 -0.23
S 0.61 -1.99 -1.48
C 2.07 -2.92 -1.67
C 2.17 -4.01 -2.43
Cl 0.83 -4.64 -3.32
C -0.03 0.10 0.08
C -0.64 0.87 -0.92
C -1.73 1.67 -0.63
C -2.23 1.73 0.68
O -3.29 2.55 0.86
C -3.83 2.62 2.17
C -1.63 0.98 1.68
C -0.54 0.16 1.37
H 3.71 -0.65 0.75
H 4.37 0.54 -0.50
H 2.18 0.63 -1.58
H 1.43 -1.33 0.67
H 2.95 -2.57 -1.15
H 3.08 -4.57 -2.54
H -0.27 0.82 -1.93
H -2.21 2.27 -1.39
H -4.18 1.65 2.50
H -3.09 3.00 2.88
H -4.66 3.31 2.11
H -2.00 1.00 2.69
H -0.09 -0.43 2.15

Bonds of each atom but hydrogen, with their lengths:
C1: C2 1.33, H16 1.08, H17 1.08
C2: C1 1.33, C3 1.49, H18 1.08
C3: C2 1.49, S4 1.83, C8 1.51, H19 1.09
S4: C3 1.83, C5 1.74
C5: S4 1.74, C6 1.33, H20 1.08
C6: C5 1.33, Cl7 1.73, H21 1.07
Cl7: C6 1.73
C8: C3 1.51, C9 1.40, C15 1.39
C9: C8 1.40, C10 1.38, H22 1.08
C10: C9 1.38, C11 1.40, H23 1.08
C11: C10 1.40, O12 1.35, C14 1.39
O12: C11 1.35, C13 1.42
C13: O12 1.42, H24 1.08, H25 1.09, H26 1.08
C14: C11 1.39, C15 1.40, H27 1.08
C15: C8 1.39, C14 1.40, H28 1.08

Double bonds: C1=C2, C5=C6
Aromatic bonds: C8:C9, C8:C15, C9:C10, C10:C11, C11:C14, C14:C15

SMILES: C=C[C@H](S/C=C\Cl)c1ccc(OC)cc1

24
C12H11N
C 3.52 1.73 1.63
C 2.23 1.47 1.80
C 1.23 1.35 0.71
C 1.62 1.18 -0.72
C 1.04 0.01 0.02
C -0.31 -0.50 -0.29
C -0.59 -1.86 -0.12
C -1.85 -2.37 -0.40
C -2.86 -1.52 -0.84
C -4.17 -2.04 -1.12
N -5.23 -2.46 -1.35
C -2.60 -0.16 -1.01
C -1.34 0.34 -0.74
H 3.94 1.92 0.65
H 4.19 1.77 2.47
H 1.85 1.30 2.80
H 0.30 1.87 0.89
H 2.68 1.14 -0.96
H 1.01 1.65 -1.47
H 1.75 -0.75 0.32
H 0.19 -2.52 0.22
H -2.06 -3.43 -0.27
H -3.39 0.50 -1.35
H -1.15 1.39 -0.87

Bonds of each atom but hydrogen, with their lengths:
C1: C2 1.33, H14 1.08, H15 1.08
C2: C1 1.33, C3 1.48, H16 1.08
C3: C2 1.48, C4 1.49, C5 1.52, H17 1.08
C4: C3 1.49, C5 1.50, H18 1.09, H19 1.07
C5: C3 1.52, C4 1.50, C6 1.48, H20 1.08
C6: C5 1.48, C7 1.40, C13 1.40
C7: C6 1.40, C8 1.39, H21 1.08
C8: C7 1.39, C9 1.39, H22 1.09
C9: C8 1.39, C10 1.44, C12 1.40
C10: C9 1.44, N11 1.16
N11: C10 1.16
C12: C9 1.40, C13 1.38, H23 1.08
C13: C6 1.40, C12 1.38, H24 1.07

Double bond: C1=C2
Triple bond: C10#N11
Aromatic bonds: C6:C7, C6:C13, C7:C8, C8:C9, C9:C12, C12:C13

SMILES: C=C[C@H]1C[C@@H]1c1ccc(C#N)cc1

20
C8H9NO2
C -1.42 0.74 0.32
C -0.13 0.57 0.60
C 0.98 1.15 -0.23
O 0.53 1.67 -1.48
C 0.29 0.82 -2.49
C 0.31 -0.52 -2.55
C 0.54 -1.45 -1.50
N 0.71 -2.26 -0.68
C 0.36 -0.18 1.79
C -0.60 -1.06 2.54
O 1.52 -0.08 2.11
H -2.19 0.30 0.94
H -1.73 1.31 -0.54
H 1.77 0.41 -0.39
H 1.43 2.00 0.28
H 0.05 1.37 -3.38
H 0.08 -0.95 -3.51
H -0.99 -1.83 1.88
H -0.07 -1.53 3.37
H -1.44 -0.49 2.93

Bonds of each atom but hydrogen, with their lengths:
C1: C2 1.33, H12 1.08, H13 1.08
C2: C1 1.33, C3 1.50, C9 1.49
C3: C2 1.50, O4 1.43, H14 1.09, H15 1.09
O4: C3 1.43, C5 1.34
C5: O4 1.34, C6 1.34, H16 1.07
C6: C5 1.34, C7 1.42, H17 1.08
C7: C6 1.42, N8 1.17
N8: C7 1.17
C9: C2 1.49, C10 1.50, O11 1.21
C10: C9 1.50, H18 1.09, H19 1.09, H20 1.09
O11: C9 1.21

Double bonds: C1=C2, C5=C6, C9=O11
Triple bond: C7#N8

SMILES: C=C(CO/C=C\C#N)C(C)=O

20
C4H11NO3S
C 2.44 -0.25 -1.30
O 1.30 0.29 -0.65
C 0.97 -0.46 0.49
C -0.27 0.13 1.13
N -0.55 -0.56 2.36
S -1.73 0.00 0.06
C -1.53 1.16 -1.26
O -2.84 0.46 0.86
O -1.75 -1.33 -0.49
H 2.64 0.37 -2.17
H 2.26 -1.28 -1.62
H 3.31 -0.22 -0.63
H 0.77 -1.50 0.23
H 1.78 -0.42 1.23
H -0.13 1.20 1.33
H -1.39 -0.19 2.79
H -0.73 -1.54 2.17
H -0.67 0.87 -1.86
H -2.46 1.11 -1.83
H -1.40 2.15 -0.84

Bonds of each atom but hydrogen, with their lengths:
C1: O2 1.42, H10 1.09, H11 1.09, H12 1.10
O2: C1 1.42, C3 1.40
C3: O2 1.40, C4 1.52, H13 1.09, H14 1.10
C4: C3 1.52, N5 1.44, S6 1.81, H15 1.10
N5: C4 1.44, H16 1.01, H17 1.01
S6: C4 1.81, C7 1.77, O8 1.44, O9 1.44
C7: S6 1.77, H18 1.09, H19 1.09, H20 1.08
O8: S6 1.44
O9: S6 1.44

Double bonds: S6=O8, S6=O9

SMILES: COC[C@H](N)S(C)(=O)=O

24
C8H10O4S2
C -2.36 -1.41 1.33
S -0.88 -2.43 1.30
O 0.23 -1.57 1.75
C -0.76 -2.56 -0.51
O -0.85 -1.30 -1.16
S 0.45 -0.65 -1.85
O 1.50 -1.60 -1.78
O -0.03 -0.15 -3.09
C 0.79 0.71 -0.80
C 0.16 1.93 -1.06
C 0.43 3.01 -0.23
C 1.31 2.86 0.83
C 1.94 1.64 1.07
C 1.68 0.55 0.25
H -2.58 -1.22 2.37
H -2.15 -0.48 0.81
H -3.18 -1.95 0.86
H -1.59 -3.18 -0.86
H 0.20 -3.04 -0.72
H -0.51 2.02 -1.91
H -0.05 3.96 -0.42
H 1.52 3.71 1.48
H 2.62 1.54 1.90
H 2.14 -0.40 0.43

Bonds of each atom but hydrogen, with their lengths:
C1: S2 1.80, H15 1.08, H16 1.09, H17 1.09
S2: C1 1.80, O3 1.47, C4 1.82
O3: S2 1.47
C4: S2 1.82, O5 1.42, H18 1.09, H19 1.09
O5: C4 1.42, S6 1.61
S6: O5 1.61, O7 1.42, O8 1.42, C9 1.75
O7: S6 1.42
O8: S6 1.42
C9: S6 1.75, C10 1.40, C14 1.39
C10: C9 1.40, C11 1.39, H20 1.09
C11: C10 1.39, C12 1.39, H21 1.08
C12: C11 1.39, C13 1.39, H22 1.09
C13: C12 1.39, C14 1.39, H23 1.08
C14: C9 1.39, C13 1.39, H24 1.07

Double bonds: S2=O3, S6=O7, S6=O8
Aromatic bonds: C9:C10, C9:C14, C10:C11, C11:C12, C12:C13, C13:C14

SMILES: C[S@](=O)COS(=O)(=O)c1ccccc1

30
C8H16O5Si
C -1.49 -0.90 -0.69
Si -1.98 -0.19 0.96
C -2.56 1.57 0.76
C -3.28 -1.24 1.79
C -0.48 -0.19 2.13
O 0.64 0.53 1.55
C 1.48 -0.22 0.85
O 1.44 -1.41 0.71
O 2.40 0.59 0.31
C 3.32 -0.06 -0.57
C 2.67 -0.33 -1.92
C 2.06 0.92 -2.49
O 0.90 1.09 -2.73
O 3.00 1.87 -2.72
H -1.06 -1.90 -0.58
H -0.76 -0.27 -1.20
H -2.37 -0.98 -1.34
H -1.76 2.19 0.35
H -2.86 2.00 1.72
H -3.41 1.62 0.08
H -4.20 -1.26 1.19
H -3.55 -0.85 2.77
H -2.95 -2.27 1.91
H -0.71 0.36 3.05
H -0.16 -1.19 2.40
H 4.14 0.65 -0.67
H 3.67 -0.98 -0.13
H 1.88 -1.07 -1.82
H 3.43 -0.70 -2.61
H 2.53 2.64 -3.06

Bonds of each atom but hydrogen, with their lengths:
C1: Si2 1.86, H15 1.09, H16 1.09, H17 1.10
Si2: C1 1.86, C3 1.86, C4 1.87, C5 1.90
C3: Si2 1.86, H18 1.09, H19 1.09, H20 1.09
C4: Si2 1.87, H21 1.10, H22 1.09, H23 1.09
C5: Si2 1.90, O6 1.45, H24 1.10, H25 1.08
O6: C5 1.45, C7 1.33
C7: O6 1.33, O8 1.20, O9 1.34
O8: C7 1.20
O9: C7 1.34, C10 1.43
C10: O9 1.43, C11 1.52, H26 1.09, H27 1.08
C11: C10 1.52, C12 1.50, H28 1.09, H29 1.09
C12: C11 1.50, O13 1.20, O14 1.36
O13: C12 1.20
O14: C12 1.36, H30 0.96

Double bonds: C7=O8, C12=O13

SMILES: C[Si](C)(C)COC(=O)OCCC(=O)O